Bond dissociation enthalpy by substituent (computed, gas phase, 298.15 K, ±2 kJ/mol)

substituent: molecule | product | bond dissociation enthalpy (kJ/mol)
2-thienyl: N#CC(N)(Cc1cccs1)Oc1ccccc1 | N#CC(N)([CH]c1cccs1)Oc1ccccc1 + [H] | 376.4
amino: N#CC(N)(CN)Oc1ccccc1 | N#CC(N)([CH]N)Oc1ccccc1 + [H] | 398.0
chloro: N#CC(N)(CCl)Oc1ccccc1 | N#CC(N)([CH]Cl)Oc1ccccc1 + [H] | 419.2
fluoro: N#CC(N)(CF)Oc1ccccc1 | N#CC(N)([CH]F)Oc1ccccc1 + [H] | 430.1
H: CC(N)(C#N)Oc1ccccc1 | [CH2]C(N)(C#N)Oc1ccccc1 + [H] | 434.8